## Calculated bonds broken and formed (gas phase, 298.15 K, bond dissociation enthalpies in kcal/mol, ±0.5 kcal/mol)

CCC(C)CC(=O)OC + chlorine, ClCl -> CCC(C)CCl + COC(=O)Cl: ΔH -19.8 kcal/mol
  broken: C-C in CCC(C)CC(=O)OC 94.1, Cl-Cl in chlorine, ClCl 57.8
  formed: C-Cl in CCC(C)CCl 85.7, C-Cl in COC(=O)Cl 86.0

Nc1nnon1 + hydrogen chloride, Cl -> Clc1nnon1 + ammonia, N: ΔH 13.0 kcal/mol
  broken: C-N in Nc1nnon1 118.0, Cl-H in hydrogen chloride, Cl 103.0
  formed: C-Cl in Clc1nnon1 100.8, N-H in ammonia, N 107.2

NC(=O)c1nnns1 + hydrogen chloride, Cl -> NCl + O=Cc1nnns1: ΔH 54.0 kcal/mol
  broken: N-C in NC(=O)c1nnns1 106.1, Cl-H in hydrogen chloride, Cl 103.0
  formed: N-Cl in NCl 61.3, C-H in O=Cc1nnns1 93.8